Calculated vibrations (gas phase, harmonic)

**N[C@H](OC(=O)c1cccnn1)c1nnn[nH]1, C7H7N7O2**

Vibrational wavenumbers, cm⁻¹: 27, 35, 68, 103, 132, 146, 202, 214, 249, 298, 346, 368, 370, 434, 452, 504, 559, 634, 657, 702, 731, 742, 748, 769, 773, 803, 851, 858, 906, 979, 1008, 1021, 1031, 1064, 1077, 1083, 1101, 1102, 1162, 1169, 1173, 1212, 1243, 1277, 1326, 1355, 1392, 1420, 1437, 1477, 1494, 1594, 1602, 1623, 1666, 1741, 3109, 3198, 3214, 3228, 3543, 3632, 3646
Zero-point energy: 431 kJ/mol
Entropy at 298.15 K (vibrations below 60 cm^-1 counted as 60): 478.3 J/(mol K)
Rotational constants (GHz): 1.245, 0.285, 0.259

**N[C@H](OC(=O)c1cnccn1)c1nnno1, C7H6N6O3**

Vibrational wavenumbers, cm⁻¹: 27, 34, 43, 73, 108, 145, 168, 227, 240, 296, 342, 364, 394, 446, 459, 467, 565, 622, 672, 685, 733, 745, 764, 780, 790, 823, 884, 892, 965, 978, 982, 1003, 1035, 1044, 1068, 1080, 1152, 1164, 1196, 1202, 1254, 1311, 1320, 1349, 1391, 1435, 1444, 1476, 1505, 1582, 1600, 1622, 1674, 1773, 3121, 3182, 3198, 3211, 3527, 3623
Zero-point energy: 396 kJ/mol
Entropy at 298.15 K (vibrations below 60 cm^-1 counted as 60): 484.0 J/(mol K)
Rotational constants (GHz): 1.264, 0.291, 0.265

**N[C@H](OC(=O)n1cnnc1)c1n[nH]c2c1ccc1cccnc12, C14H11N7O2**

Vibrational wavenumbers, cm⁻¹: 10, 31, 37, 65, 80, 99, 131, 142, 165, 173, 221, 251, 256, 289, 291, 343, 406, 434, 446, 473, 502, 509, 518, 546, 567, 590, 607, 621, 624, 675, 697, 704, 710, 734, 750, 781, 790, 799, 816, 821, 841, 847, 875, 894, 908, 945, 967, 972, 973, 1000, 1002, 1059, 1060, 1103, 1131, 1137, 1156, 1166, 1198, 1225, 1231, 1238, 1258, 1287, 1295, 1332, 1348, 1355, 1371, 1402, 1429, 1434, 1448, 1460, 1492, 1515, 1520, 1544, 1552, 1579, 1608, 1644, 1650, 1676, 1800, 3114, 3175, 3182, 3185, 3200, 3212, 3290, 3295, 3556, 3665, 3677
Zero-point energy: 665 kJ/mol
Entropy at 298.15 K (vibrations below 60 cm^-1 counted as 60): 570.4 J/(mol K)
Rotational constants (GHz): 0.538, 0.130, 0.115